Acidities (calculated, isolated molecules, 298.15 K, ±0.5 kcal/mol)

CN(C)c1cccc(CN)c1

ion formed: atom; deprotonation enthalpy (kcal/mol)
- CN(C)c1cccc(C[NH-])c1: N; 390.9

CN(C)c1cccc(CO)c1

- CN(C)c1cccc(C[O-])c1: O; 370.1

CN(C)c1cccc(N)c1

- CN(C)c1cccc([NH-])c1: N; 367.6

CN(C)c1cccc(S)c1

- CN(C)c1cccc([S-])c1: S; 341.8

COC(=O)c1cccc(B(O)O)c1

- COC(=O)c1cccc(B([O-])O)c1: O; 348.7

COC(=O)c1cccc(C(=O)O)c1

- COC(=O)c1cccc(C(=O)[O-])c1: O; 336.0